# Conformers (calculated, gas phase, atoms numbered as in the SMILES, hydrogens last, machine-learned potential, ±0.1 kcal/mol)

## CCC/C=C\COOC

conformer  shape                                                                                       ΔE (kcal/mol)
1          C1-C2-C3-C4 64°; C2-C3-C4-C5 -130°; C4-C5-C6-O7 115°; C5-C6-O7-O8 -71°; C6-O7-O8-C9 125°    0.00
2          C1-C2-C3-C4 -69°; C2-C3-C4-C5 109°; C4-C5-C6-O7 111°; C5-C6-O7-O8 -72°; C6-O7-O8-C9 122°    0.43
3          C1-C2-C3-C4 -69°; C2-C3-C4-C5 109°; C4-C5-C6-O7 -111°; C5-C6-O7-O8 -176°; C6-O7-O8-C9 113°  1.07
4          C1-C2-C3-C4 -68°; C2-C3-C4-C5 108°; C4-C5-C6-O7 118°; C5-C6-O7-O8 172°; C6-O7-O8-C9 125°    1.20
5          C1-C2-C3-C4 68°; C2-C3-C4-C5 -107°; C4-C5-C6-O7 -113°; C5-C6-O7-O8 -176°; C6-O7-O8-C9 114°  1.21

## CCC/C=C/CS

conformer  shape                                                                      ΔE (kcal/mol)
1          C1-C2-C3-C4 179°; C2-C3-C4-C5 116°; C4-C5-C6-S7 117°; C5-C6-S7-H19 -56°    0.00
2          C1-C2-C3-C4 -64°; C2-C3-C4-C5 117°; C4-C5-C6-S7 118°; C5-C6-S7-H19 -57°    0.03
3          C1-C2-C3-C4 -179°; C2-C3-C4-C5 -118°; C4-C5-C6-S7 118°; C5-C6-S7-H19 -57°  0.05
4          C1-C2-C3-C4 -64°; C2-C3-C4-C5 120°; C4-C5-C6-S7 -117°; C5-C6-S7-H19 57°    0.13
5          C1-C2-C3-C4 180°; C2-C3-C4-C5 0°; C4-C5-C6-S7 117°; C5-C6-S7-H19 -57°      0.35

## CCC/C=C/CS(C)(=O)=O

conformer  shape                                                                     ΔE (kcal/mol)
1          C1-C2-C3-C4 178°; C2-C3-C4-C5 120°; C4-C5-C6-S7 117°; C5-C6-S7-C8 -63°    0.00
2          C1-C2-C3-C4 -62°; C2-C3-C4-C5 126°; C4-C5-C6-S7 121°; C5-C6-S7-C8 -62°    0.02
3          C1-C2-C3-C4 -177°; C2-C3-C4-C5 -115°; C4-C5-C6-S7 119°; C5-C6-S7-C8 -63°  0.09
4          C1-C2-C3-C4 63°; C2-C3-C4-C5 115°; C4-C5-C6-S7 117°; C5-C6-S7-C8 -63°     0.59
5          C1-C2-C3-C4 63°; C2-C3-C4-C5 111°; C4-C5-C6-S7 -119°; C5-C6-S7-C8 62°     0.69

## CCC/C=C\CS(C)(=O)=O

conformer  shape                                                                   ΔE (kcal/mol)
1          C1-C2-C3-C4 179°; C2-C3-C4-C5 118°; C4-C5-C6-S7 -86°; C5-C6-S7-C8 -55°  0.00
2          C1-C2-C3-C4 -69°; C2-C3-C4-C5 108°; C4-C5-C6-S7 112°; C5-C6-S7-C8 -65°  0.21
3          C1-C2-C3-C4 177°; C2-C3-C4-C5 112°; C4-C5-C6-S7 110°; C5-C6-S7-C8 -65°  0.30
4          C1-C2-C3-C4 -65°; C2-C3-C4-C5 132°; C4-C5-C6-S7 -125°; C5-C6-S7-C8 64°  0.32
5          C1-C2-C3-C4 177°; C2-C3-C4-C5 118°; C4-C5-C6-S7 86°; C5-C6-S7-C8 55°    0.79